Calculated positions (bohr) and forces (hartree/bohr, ±0.00018), distorted molecules. Atoms in the order of the SMILES, hydrogens last

O=C(O)CO/C=C/CF:

Energy above the relaxed shape: 0.0129 hartree

atom x y z Fx Fy Fz
O1 4.348 0.627 -1.267 -0.0316 0.0144 -0.0168
C2 2.602 1.336 -2.607 0.0364 -0.0157 0.0115
O3 2.574 0.855 -5.124 -0.0224 0.0143 0.0106
C4 0.273 2.819 -1.796 0.0161 0.0022 -0.0327
O5 0.097 3.095 0.747 -0.0104 -0.0120 0.0364
C6 -0.683 1.024 2.139 0.0136 0.0418 0.0121
C7 -1.194 -1.258 1.318 -0.0015 -0.0205 -0.0327
C8 -1.963 -3.217 3.136 -0.0235 -0.0449 -0.0598
F9 -4.593 -3.976 2.614 0.0317 0.0124 0.0105
H10 4.112 0.025 -5.506 0.0163 -0.0091 -0.0028
H11 0.465 4.740 -2.587 -0.0021 -0.0093 0.0004
H12 -1.313 1.876 -2.697 -0.0080 0.0016 0.0016
H13 -0.745 1.580 4.145 -0.0020 -0.0059 -0.0133
H14 -0.993 -1.771 -0.744 -0.0046 0.0044 0.0289
H15 -1.819 -2.686 4.995 -0.0024 0.0164 0.0444
H16 -0.891 -4.990 2.849 -0.0056 0.0099 0.0018

C=C(C)[C@H]1C(=O)OC[C@H]1CC#N:

Energy above the relaxed shape: 0.0581 hartree

atom x y z Fx Fy Fz
C1 -3.278 -3.455 0.415 0.0814 0.0215 -0.0079
C2 -0.698 -2.896 0.179 -0.0566 -0.0451 0.0154
C3 1.419 -4.290 1.673 -0.0543 0.0204 -0.0185
C4 0.211 -1.000 -1.580 0.0259 0.0556 0.0523
C5 -1.392 0.284 -3.353 -0.0848 0.0325 -0.0465
O6 -3.242 -0.448 -4.455 0.0034 -0.0266 0.0026
O7 -0.986 2.818 -3.711 0.0496 -0.0080 0.0239
C8 1.304 3.361 -2.307 0.0001 0.0452 0.0267
C9 1.359 1.431 -0.104 -0.0254 0.0054 -0.0443
C10 -0.258 2.288 2.077 -0.0611 -0.0190 -0.0369
C11 0.723 4.549 3.127 0.0497 0.1246 0.0704
N12 1.569 6.505 4.049 -0.0450 -0.1069 -0.0521
H13 -4.577 -2.388 -0.716 -0.0091 -0.0048 -0.0001
H14 -3.700 -4.932 1.694 -0.0149 -0.0089 0.0093
H15 2.386 -2.905 2.729 0.0186 0.0122 0.0141
H16 0.558 -5.635 2.904 -0.0032 -0.0092 0.0093
H17 2.597 -5.211 0.370 0.0208 -0.0117 -0.0151
H18 1.745 -1.590 -2.623 0.0396 -0.0231 -0.0237
H19 1.252 5.463 -1.596 -0.0036 -0.0411 -0.0135
H20 3.035 3.219 -3.421 -0.0059 -0.0045 -0.0075
H21 3.231 1.187 0.477 0.0294 -0.0092 0.0104
H22 -0.474 0.700 3.349 0.0008 0.0043 0.0123
H23 -2.355 2.636 1.276 0.0447 -0.0035 0.0194